Computed reaction enthalpies from bond strengths (gas phase, 298.15 K, bond dissociation enthalpies in kcal/mol, from a machine-learned potential, ±0.6 kcal/mol)

CC(=O)NC1CN(C(N)=O)CCO1 + hydrogen chloride (Cl) -> NCl + CC(=O)NC1CN(C=O)CCO1
Broken: N-C in CC(=O)NC1CN(C(N)=O)CCO1 96.8, Cl-H in hydrogen chloride (Cl) 103.0
Formed: N-Cl in NCl 61.3, C-H in CC(=O)NC1CN(C=O)CCO1 95.1
ΔH = 199.8 - 156.4 = 43.4 kcal/mol

CC(=O)NC1CN(N)CCO1 + water (O) -> NN1CCOC(O)C1 + acetamide (CC(N)=O)
Broken: C-N in CC(=O)NC1CN(N)CCO1 96.7, O-H in water (O) 118.6
Formed: C-O in NN1CCOC(O)C1 99.8, N-H in acetamide (CC(N)=O) 111.6
ΔH = 215.3 - 211.4 = 3.9 kcal/mol